# (GaAs)4 clusters (from a machine-learned potential, ±0.05 eV), computed

isomer  shape    neighbours per atom  relative energy (eV)
A       long     2.8                  0.0
B       compact  2.5                  0.0
C       compact  3.0                  0.3
D       compact  3.2                  0.3
E       long     3.0                  0.3

Isomer A (Å):
As (-1.46, -1.38, 0.09); As (2.28, 2.56, -0.20); As (0.12, 2.01, 0.68); Ga (0.51, -0.53, 1.17); As (-0.81, 0.57, -1.13); Ga (0.68, -2.02, -1.44); Ga (2.63, 0.87, 1.89); Ga (1.79, 0.33, -0.94)

Neighbours:
As: 2 with 1 As and 2 Ga, 2 with 2 As and 2 Ga
Ga: 2 with 3 As, 2 with 1 As

Isomer B (Å):
As -0.360 2.788 -0.637
As -2.697 2.230 -0.247
Ga -2.585 0.661 1.637
As -0.735 -1.095 1.093
As -3.071 -1.656 1.485
Ga -0.847 0.472 -0.795
Ga -0.398 2.042 1.843
Ga -3.035 -0.910 -0.995

Neighbours:
As: 4 with 1 As and 2 Ga
Ga: 2 with 3 As, 2 with 1 As

Isomer C (Å):
Ga (-2.11, -1.75, 0.77); As (-1.76, 0.95, -1.16); As (0.24, -1.26, 1.82); As (-0.47, 0.99, 1.06); Ga (2.18, 0.68, 0.97); Ga (0.79, 1.33, -1.44); Ga (0.57, -1.18, -0.55); As (-1.50, -1.27, -1.82)

Neighbours:
As: 1 with 2 As and 1 Ga, 1 with 1 As and 3 Ga, 1 with 2 As and 3 Ga, 1 with 1 As and 2 Ga
Ga: 3 with 2 As, 1 with 3 As

---

# (ZnSe)4 clusters (from a machine-learned potential, ±0.05 eV)

| isomer | shape | neighbours per atom | relative energy (eV) |
| --- | --- | --- | --- |
| A | flattened | 2.0 | 0.0 |
| B | round | 3.0 | 0.4 |
| C | compact | 2.5 | 1.1 |
| D | flattened | 2.0 | 1.9 |
| E | flattened | 2.2 | 2.0 |
| F | flattened | 1.8 | 2.1 |

Isomer A (Å):
Zn 0.645 -2.195 -2.002
Se 3.835 -0.239 1.209
Zn 2.188 1.124 0.480
Se 2.757 -2.960 -2.229
Se -1.440 -1.369 -1.742
Zn -0.494 0.553 -1.030
Zn 3.331 -1.615 -0.509
Se 0.518 2.432 -0.293

Neighbours:
Se: 4 with 2 Zn
Zn: 4 with 2 Se

Isomer B (Å):
Zn 0.259 0.243 0.229
Se -0.153 -0.189 2.603
Se -0.176 2.618 -0.163
Zn 0.229 2.197 2.214
Se 2.643 -0.136 -0.173
Zn 2.222 0.252 2.207
Zn 2.205 2.234 0.250
Se 2.601 2.632 2.632

Neighbours:
Se: 4 with 3 Zn
Zn: 4 with 3 Se

Isomer C (Å):
Zn (-2.35, -0.76, 1.52); Zn (0.37, -0.30, 2.03); Zn (-0.69, 0.62, -0.27); Zn (2.12, 1.12, 0.22); Se (2.62, 0.18, 2.23); Se (-1.59, 1.34, 2.02); Se (0.86, 1.73, -1.58); Se (-0.74, -1.87, 0.32)

Neighbours:
Se: 2 with 2 Zn, 2 with 3 Zn
Zn: 2 with 2 Se, 2 with 3 Se